## Enthalpies of homolysis (computed, gas phase, 298.15 K, machine-learned potential, ±0.5 kcal/mol)

### c1ccc(CC2CCOCC2)cc1

bond	radicals formed	enthalpy of homolysis (kcal/mol)
C-H	[c]1ccc(CC2CCOCC2)cc1 + hydrogen atom, [H]	112.9
C-H	[c]1cccc(CC2CCOCC2)c1 + hydrogen atom, [H]	112.4
C-H	[c]1ccccc1CC1CCOCC1 + hydrogen atom, [H]	112.4
C-C	phenyl radical, [c]1ccccc1 + [CH2]C1CCOCC1	103.5
C-H	[CH]1COCCC1Cc1ccccc1 + hydrogen atom, [H]	100.7
C-H	c1ccc(C[C]2CCOCC2)cc1 + hydrogen atom, [H]	97.8
C-H	[CH]1CC(Cc2ccccc2)CCO1 + hydrogen atom, [H]	95.9
C-H	[CH](c1ccccc1)C1CCOCC1 + hydrogen atom, [H]	88.9
C-C	benzyl radical, [CH2]c1ccccc1 + [CH]1CCOCC1	77.6

### Fc1cc(-c2ccccc2)[nH]n1

bond	radicals formed	enthalpy of homolysis (kcal/mol)
C-F	fluorine atom, [F] + [c]1cc(-c2ccccc2)[nH]n1	129.6
C-C	Fc1c[c][nH]n1 + phenyl radical, [c]1ccccc1	125.8
C-H	Fc1[c]c(-c2ccccc2)[nH]n1 + hydrogen atom, [H]	122.1
C-H	Fc1cc(-c2cc[c]cc2)[nH]n1 + hydrogen atom, [H]	113.2
C-H	Fc1cc(-c2c[c]ccc2)[nH]n1 + hydrogen atom, [H]	112.9
C-H	Fc1cc(-c2[c]cccc2)[nH]n1 + hydrogen atom, [H]	112.0
N-H	FC1=N[N]C(c2ccccc2)=C1 + hydrogen atom, [H]	98.9

### C=CC=C(C=O)c1ccco1

bond	radicals formed	enthalpy of homolysis (kcal/mol)
C-C	C=CC=[C]C=O + [c]1ccco1	127.7
C-H	C=CC=C(C=O)c1c[c]co1 + hydrogen atom, [H]	120.1
C-H	C=CC=C(C=O)c1[c]cco1 + hydrogen atom, [H]	120.0
C-H	C=CC=C(C=O)c1cc[c]o1 + hydrogen atom, [H]	119.7
C-C	vinyl radical, [CH]=C + [CH]=C(C=O)c1ccco1	118.4
C-H	[CH]=CC=C(C=O)c1ccco1 + hydrogen atom, [H]	112.0
C-H	C=C[C]=C(C=O)c1ccco1 + hydrogen atom, [H]	103.4
C-H	C=[C]C=C(C=O)c1ccco1 + hydrogen atom, [H]	91.9
C-C	C=CC=[C]c1ccco1 + formyl radical, [CH]=O	90.9
C-H	C=CC=C([C]=O)c1ccco1 + hydrogen atom, [H]	90.1

### FC(F)(F)c1ccc(Cl)cn1

bond	radicals formed	enthalpy of homolysis (kcal/mol)
C-F	fluorine atom, [F] + F[C](F)c1ccc(Cl)cn1	118.5
C-H	FC(F)(F)c1c[c]c(Cl)cn1 + hydrogen atom, [H]	114.6
C-H	FC(F)(F)c1[c]cc(Cl)cn1 + hydrogen atom, [H]	114.5
C-H	FC(F)(F)c1ccc(Cl)[c]n1 + hydrogen atom, [H]	109.5
C-C	F[C](F)F + Clc1cc[c]nc1	104.5
C-Cl	FC(F)(F)c1cc[c]cn1 + chlorine atom, [Cl]	96.5

### CN(CO)C(=O)CCCl

bond	radicals formed	enthalpy of homolysis (kcal/mol)
O-H	CN(C[O])C(=O)CCCl + hydrogen atom, [H]	107.1
C-H	CN(CO)C(=O)C[CH]Cl + hydrogen atom, [H]	98.2
C-H	CN([CH]O)C(=O)CCCl + hydrogen atom, [H]	96.6
C-H	CN(CO)C(=O)[CH]CCl + hydrogen atom, [H]	95.6
C-N	C[N]CO + O=[C]CCCl	93.2
C-H	[CH2]N(CO)C(=O)CCCl + hydrogen atom, [H]	92.9
C-N	C[N]C(=O)CCCl + [CH2]O	92.2
C-O	[CH2]N(C)C(=O)CCCl + hydroxyl radical, [OH]	91.1
C-N	methyl radical, [CH3] + O=C(CCCl)[N]CO	90.6
C-C	CN([C]=O)CO + [CH2]CCl	86.7
C-Cl	[CH2]CC(=O)N(C)CO + chlorine atom, [Cl]	85.5
C-C	[CH2]C(=O)N(C)CO + [CH2]Cl	85.4